Calculated conformers of CC(=O)[C@H](CN)c1ccccc1 (isolated molecules, atoms numbered as in the SMILES, hydrogens last, ±0.004 eV)

| conformer | shape | relative energy (eV) |
| --- | --- | --- |
| 1 | C1-C2-C4-C5 -162°; C2-C4-C5-N6 61°; C4-C5-N6-H19 165°; C2-C4-C7-C8 -129° | 0.000 |
| 2 | C1-C2-C4-C5 -163°; C2-C4-C5-N6 61°; C4-C5-N6-H19 -62°; C2-C4-C7-C8 53° | 0.035 |
| 3 | C1-C2-C4-C5 -168°; C2-C4-C5-N6 173°; C4-C5-N6-H19 66°; C2-C4-C7-C8 -126° | 0.042 |
| 4 | C1-C2-C4-C5 176°; C2-C4-C5-N6 -61°; C4-C5-N6-H19 78°; C2-C4-C7-C8 57° | 0.075 |
| 5 | C1-C2-C4-C5 -139°; C2-C4-C5-N6 66°; C4-C5-N6-H19 83°; C2-C4-C7-C8 -123° | 0.080 |